Tautomeric equilibria, calculated (isolated molecules, 298.15 K, from a machine-learned potential, ±0.5 kcal/mol)

tautomer A: tautomer B | ΔH (A to B) (kcal/mol) | ΔG (A to B) (kcal/mol)
O=CCCOC(F)(F)F: OC=CCOC(F)(F)F | 8.3 | 8.8
COC(=O)C(N)C(=O)NCN: COC(O)C(=N)C(O)=NCN | 31.9 | 32.7
COC(=O)C(N)C(=O)NCN: COC(O)C(=N)C(=O)NCN | 22.8 | 23.2
COC(=O)C(N)C(=O)NCN: COC(O)=C(N)C(O)=NCN | 22.0 | 22.7
COC(=O)C(N)C(=O)NCN: COC(O)=C(N)C(=O)NCN | 10.3 | 10.7
C=Cc1cccc(C(=O)CN)c1: C=Cc1cccc(C(O)=CN)c1 | 6.8 | 7.2
C=Cc1cccc(C(=O)CN)c1: C=Cc1cccc(C(O)C=N)c1 | 8.8 | 9.6
CS(=O)(=O)C1CC(C(N)=O)C(=O)O1: CS(=O)(=O)C1CC(C(=N)O)C(=O)O1 | 13.5 | 13.9
CS(=O)(=O)C1CC(C(N)=O)C(=O)O1: CS(=O)(=O)C1CC(C(N)=O)=C(O)O1 | 13.2 | 13.4
CS(=O)(=O)C1CC(C(N)=O)C(=O)O1: CS(=O)(=O)C1CC(C(=N)O)=C(O)O1 | 29.8 | 29.9
CS(=O)(=O)C1CC(C(N)=O)C(=O)O1: CS(=O)(=O)C1CC(=C(N)O)C(=O)O1 | 9.4 | 9.7
CSC1CCC(=O)C(CN)C1: CSC1CC=C(O)C(CN)C1 | 7.5 | 7.9
CSC1CCC(=O)C(CN)C1: CSC1CCC(O)=C(CN)C1 | 5.8 | 5.9
CC(=O)NCC(=O)C=C(O)C(F)(F)F: CC(=O)NCC(O)=CC(=O)C(F)(F)F | 2.4 | 2.4
CC(=O)NCC(=O)C=C(O)C(F)(F)F: C=C(O)NC=C(O)C=C(O)C(F)(F)F | 34.6 | 36.0
CC(=O)NCC(=O)C=C(O)C(F)(F)F: CC(=O)NC=C(O)CC(=O)C(F)(F)F | 10.0 | 10.0
CC(=O)NCC(=O)C=C(O)C(F)(F)F: CC(=O)NC=C(O)C=C(O)C(F)(F)F | 7.2 | 8.2
O=C(CCl)OCC(F)(F)F: OC(=CCl)OCC(F)(F)F | 25.7 | 26.0
CC(=O)NCSCCl: C=C(O)NCSCCl | 24.8 | 25.0
CC(=O)NCSCCl: CC(O)=NCSCCl | 13.9 | 13.7
O=CC1CC(O)CCC1C(F)(F)F: OC=C1CC(O)CCC1C(F)(F)F | 8.6 | 7.8
CC1CC(Br)OC1=O: CC1=C(O)OC(Br)C1 | 22.8 | 22.2
CC(=O)c1nc2ccc(C(C)C)cc2[nH]1: C=C(O)c1nc2cc(C(C)C)ccc2[nH]1 | 10.9 | 11.7
CC(=O)c1nc2ccc(C(C)C)cc2[nH]1: CC(=O)C1N=c2ccc(C(C)C)cc2=N1 | 35.5 | 35.1
CC(=O)c1nc2ccc(C(C)C)cc2[nH]1: CC(=O)c1nc2cc(C(C)C)ccc2[nH]1 | 0.2 | 0.2
CC(=O)c1nc2ccc(C(C)C)cc2[nH]1: C=C(O)C1N=c2ccc(C(C)C)cc2=N1 | 45.7 | 46.6
CC(=O)NCC(=O)C=CCCO: CC(=O)NCC(=O)CC=CCO | 2.9 | 2.3
CC(=O)NCC(=O)C=CCCO: CC(=O)N=CC(O)=CCCCO | 12.3 | 11.4
CC(=O)NCC(=O)C=CCCO: CC(O)=NC=C(O)CC=CCO | 22.3 | 21.7
CC(=O)NCC(=O)C=CCCO: CC(O)=NC=C(O)C=CCCO | 14.9 | 14.2